Computed bonds broken and formed (gas phase, 298.15 K, bond dissociation enthalpies in kcal/mol, ±0.4 kcal/mol)

CC(O)CO + methane (C) → CC(C)CO + water (O): ΔH -5.2 kcal/mol
  broken: C-O in CC(O)CO 97.4, C-H in methane (C) 104.7
  formed: C-C in CC(C)CO 88.7, O-H in water (O) 118.6